Reaction thermochemistry, computed (isolated molecules, 298.15 K, ±0.7 kcal/mol)

reaction: type | ΔH (kcal/mol) | ΔG (kcal/mol)
C=Cc1nccc(C=O)n1 + Br (hydrogen bromide) -> O=Cc1ccnc(CCBr)n1: addition of hydrogen bromide to the C=C bond | -15.2 | -4.3
C=Cc1nccc(C=O)n1 + O[N+](=O)[O-] (nitric acid) -> C=Cc1ncc([N+](=O)[O-])c(C=O)n1 + O (water): nitration of the aromatic ring with nitric acid | -19.1 | -17.9
C=Cc1nccc(C=O)n1 + CO (methanol) -> C=Cc1nccc(C(O)OC)n1: addition of methanol to the carbonyl group | -12.3 | 0.6
C=Cc1nccc(C=O)n1 + O (water) -> C=Cc1nccc(C(O)O)n1: hydration of the carbonyl group | -7.2 | 4.2
C=Cc1nccc(CC)n1 + ClCl (chlorine) -> C=Cc1nc(Cl)cc(CC)n1 + Cl (hydrogen chloride): chlorination of the aromatic ring | -31.4 | -30.9
C=Cc1nccc(CC)n1 + O (water) -> CCc1ccnc(CCO)n1: addition of water to the C=C bond | -9.4 | 2.1
C=Cc1nccc(CC)n1 + ClCl (chlorine) -> C=Cc1ncc(Cl)c(CC)n1 + Cl (hydrogen chloride): chlorination of the aromatic ring | -28.1 | -27.5
C=Cc1nccc(CC)n1 + Cl (hydrogen chloride) -> CCc1ccnc(C(C)Cl)n1: addition of hydrogen chloride to the C=C bond | -13.5 | -2.8
C=Cc1nccc(N(C)C)n1 + Br (hydrogen bromide) -> CN(C)c1ccnc(CCBr)n1: addition of hydrogen bromide to the C=C bond | -15.3 | -5.0
C=Cc1nccc(N(C)C)n1 + Br (hydrogen bromide) -> CC(Br)c1nccc(N(C)C)n1: addition of hydrogen bromide to the C=C bond | -16.4 | -5.7
C=Cc1nccc(N(C)C)n1 + Cl (hydrogen chloride) -> CC(Cl)c1nccc(N(C)C)n1: addition of hydrogen chloride to the C=C bond | -13.9 | -3.3
C=Cc1nccc(N(C)C)n1 + C=CC=C (1,3-butadiene) -> CN(C)c1ccnc(C2CC=CCC2)n1: Diels-Alder reaction with 1,3-butadiene | -38.0 | -23.3
C=Cc1nccc(O)n1 + O (water) -> OCCc1nccc(O)n1: addition of water to the C=C bond | -9.5 | 2.0
C=Cc1nccc(O)n1 + Br (hydrogen bromide) -> Oc1ccnc(CCBr)n1: addition of hydrogen bromide to the C=C bond | -15.3 | -4.6
C=Cc1nccc(O)n1 + C (methane) -> C=C (ethylene) + Cc1nccc(O)n1: exchange of groups with methane | 6.4 | 4.7
C=Cc1nccc(O)n1 + O[N+](=O)[O-] (nitric acid) -> C=Cc1ncc([N+](=O)[O-])c(O)n1 + O (water): nitration of the aromatic ring with nitric acid | -26.5 | -24.7
C=Cc1nccc(S(C)(=O)=O)n1 + BrBr (bromine) -> CS(=O)(=O)c1ccnc(C(Br)CBr)n1: addition of bromine to the C=C bond | -25.8 | -14.0
C=Cc1nccc(S(C)(=O)=O)n1 + [H][H] (hydrogen) -> CCc1nccc(S(C)(=O)=O)n1: hydrogenation of the C=C bond | -28.8 | -20.4
C=Cc1nccc(S(C)(=O)=O)n1 + O (water) -> CS(=O)(=O)c1ccnc(CCO)n1: addition of water to the C=C bond | -8.8 | 2.8
C=Cc1nccc(S(C)(=O)=O)n1 + C=CC=C (1,3-butadiene) -> CS(=O)(=O)c1ccnc(C2CC=CCC2)n1: Diels-Alder reaction with 1,3-butadiene | -38.3 | -23.5
C=Cc1nccc(S)n1 + O (water) -> CC(O)c1nccc(S)n1: addition of water to the C=C bond | -11.5 | -0.2
C=Cc1nccc(S)n1 + O[N+](=O)[O-] (nitric acid) -> C=Cc1nc(S)cc([N+](=O)[O-])n1 + O (water): nitration of the aromatic ring with nitric acid | -26.9 | -25.5
C=Cc1nccc(S)n1 + O[N+](=O)[O-] (nitric acid) -> C=Cc1ncc([N+](=O)[O-])c(S)n1 + O (water): nitration of the aromatic ring with nitric acid | -23.9 | -22.3
C=Cc1nccc(S)n1 + Br (hydrogen bromide) -> Sc1ccnc(CCBr)n1: addition of hydrogen bromide to the C=C bond | -15.4 | -4.4
C=Cc1nccc(SC)n1 + BrBr (bromine) -> CSc1ccnc(C(Br)CBr)n1: addition of bromine to the C=C bond | -26.7 | -15.0
C=Cc1nccc(SC)n1 + Cl (hydrogen chloride) -> CSc1ccnc(CCCl)n1: addition of hydrogen chloride to the C=C bond | -13.1 | -2.4
C=Cc1nccc(SC)n1 + ClCl (chlorine) -> C=Cc1nc(Cl)cc(SC)n1 + Cl (hydrogen chloride): chlorination of the aromatic ring | -30.7 | -30.3
C=Cc1nccc(SC)n1 + Cl (hydrogen chloride) -> CSc1ccnc(C(C)Cl)n1: addition of hydrogen chloride to the C=C bond | -13.4 | -2.7
CC(=O)Nc1ccnc(Br)n1 + ClCl (chlorine) -> CC(=O)Nc1cc(Cl)nc(Br)n1 + Cl (hydrogen chloride): chlorination of the aromatic ring | -29.8 | -29.3
CC(=O)Nc1ccnc(Br)n1 + C (methane) -> CC (ethane) + O=CNc1ccnc(Br)n1: exchange of groups with methane | 9.5 | 9.4
CC(=O)Nc1ccnc(Br)n1 + ClCl (chlorine) -> O=C(CCl)Nc1ccnc(Br)n1 + Cl (hydrogen chloride): chlorination of a saturated carbon | -25.5 | -24.4
CC(=O)Nc1ccnc(Br)n1 + O (water) -> CC(=O)O (acetic acid) + Nc1ccnc(Br)n1: hydrolysis of the C(=O)-N bond | -0.3 | -1.7
CC(=O)Nc1ccnc(C2CC2)n1 + [H][H] (hydrogen) -> CC(=O)Nc1ccnc(C(C)C)n1: opening of the three-membered ring with hydrogen | -35.2 | -27.4
CC(=O)Nc1ccnc(C2CC2)n1 + ClCl (chlorine) -> CC(=O)Nc1ccnc(C2CC2Cl)n1 + Cl (hydrogen chloride): chlorination of a saturated carbon | -28.0 | -27.3
CC(=O)Nc1ccnc(C2CC2)n1 + C (methane) -> CC (ethane) + O=CNc1ccnc(C2CC2)n1: exchange of groups with methane | 9.2 | 9.1
CC(=O)Nc1ccnc(C2CC2)n1 + ClCl (chlorine) -> O=C(CCl)Nc1ccnc(C2CC2)n1 + Cl (hydrogen chloride): chlorination of a saturated carbon | -25.9 | -24.7
CC(=O)Nc1ccnc(CN)n1 + O (water) -> CC(=O)O (acetic acid) + NCc1nccc(N)n1: hydrolysis of the C(=O)-N bond | 0.1 | -1.2
CC(=O)Nc1ccnc(CN)n1 + ClCl (chlorine) -> CC(=O)Nc1ccnc(C(N)Cl)n1 + Cl (hydrogen chloride): chlorination of a saturated carbon | -34.0 | -32.8
CC(=O)Nc1ccnc(CN)n1 + ClCl (chlorine) -> CC(=O)Nc1nc(CN)ncc1Cl + Cl (hydrogen chloride): chlorination of the aromatic ring | -24.0 | -22.6
CC(=O)Nc1ccnc(CN)n1 + O[N+](=O)[O-] (nitric acid) -> CC(=O)Nc1nc(CN)ncc1[N+](=O)[O-] + O (water): nitration of the aromatic ring with nitric acid | -22.8 | -20.5
CC(=O)Nc1ccnc(F)n1 + C (methane) -> CC (ethane) + O=CNc1ccnc(F)n1: exchange of groups with methane | 9.5 | 9.4
CC(=O)Nc1ccnc(F)n1 + ClCl (chlorine) -> O=C(CCl)Nc1ccnc(F)n1 + Cl (hydrogen chloride): chlorination of a saturated carbon | -25.5 | -24.4
CC(=O)Nc1ccnc(F)n1 + ClCl (chlorine) -> CC(=O)Nc1nc(F)ncc1Cl + Cl (hydrogen chloride): chlorination of the aromatic ring | -23.9 | -22.7
CC(=O)Nc1ccnc(F)n1 + O[N+](=O)[O-] (nitric acid) -> CC(=O)Nc1nc(F)ncc1[N+](=O)[O-] + O (water): nitration of the aromatic ring with nitric acid | -22.1 | -19.9
CC(=O)Nc1ccnc(NC(C)=O)n1 + ClCl (chlorine) -> CC(=O)Nc1ccnc(NC(=O)CCl)n1 + Cl (hydrogen chloride): chlorination of a saturated carbon | -23.9 | -23.5
CC(=O)Nc1ccnc(NC(C)=O)n1 + O (water) -> CC(=O)Nc1nccc(N)n1 + CC(=O)O (acetic acid): hydrolysis of the C(=O)-N bond | -0.6 | -2.1
CC(=O)Nc1ccnc(NC(C)=O)n1 + C (methane) -> CC (ethane) + CC(=O)Nc1nccc(NC=O)n1: exchange of groups with methane | 9.3 | 9.2
CC(=O)Nc1ccnc(NC(C)=O)n1 + C (methane) -> CC (ethane) + CC(=O)Nc1ccnc(NC=O)n1: exchange of groups with methane | 7.0 | 6.0